## Computed electron affinities of radicals (gas phase, 298.15 K, ±0.7 kcal/mol)

radical: anion | electron affinity (kcal/mol)
CCC1CCC(C(=O)N2CCCC2)[C](S(=O)(=O)NC2CC2)C1: CCC1CCC(C(=O)N2CCCC2)[C-](S(=O)(=O)NC2CC2)C1 | 45.2
CCC1CC[C](C(=O)N2CCCC2)C(S(=O)(=O)NC2CC2)C1: CCC1CC[C-](C(=O)N2CCCC2)C(S(=O)(=O)NC2CC2)C1 | 49.1
CCC1CCC(C(=O)N2CCCC2)C(S(=O)(=O)[N]C2CC2)C1: CCC1CCC(C(=O)N2CCCC2)C(S(=O)(=O)[N-]C2CC2)C1 | 69.5